**Bond strengths of COC=C(C)CC(C)=O, calculated (isolated molecules, 298.15 K, ±0.02 eV)**

bond: radicals formed | bond dissociation enthalpy (eV)
- C-H: CO[C]=C(C)CC(C)=O + [H] | 4.717
- C-C: COC=[C]CC(C)=O + [CH3] | 4.385
- C-O: C[O] + [CH]=C(C)CC(C)=O | 4.348
- C-H: [CH2]OC=C(C)CC(C)=O + [H] | 4.198
- C-H: [CH2]C(=O)CC(C)=COC + [H] | 4.161
- C-C: C[C]=COC + [CH2]C(C)=O | 4.075
- C-H: [CH2]C(=COC)CC(C)=O + [H] | 3.765
- C-C: COC=C(C)C[C]=O + [CH3] | 3.675
- C-H: COC=C(C)[CH]C(C)=O + [H] | 3.622
- C-C: [CH2]C(C)=COC + C[C]=O | 2.995
- C-O: [CH3] + CC(=O)CC(C)=C[O] | 2.437